## Proton affinities (calculated, isolated molecules, 298.15 K, ±0.5 kcal/mol)

### N#CC(N)C(=O)NCC(N)=O

ion formed: atom, proton affinity (kcal/mol)
- N#CC(N)C(=[OH+])NCC(N)=O: O, 214.3
- N#CC(N)C(=O)NCC(N)=[OH+]: O, 214.2
- N#CC([NH3+])C(=O)NCC(N)=O: N, 213.4
- [NH+]#CC(N)C(=O)NCC(N)=O: N, 194.3

### CC(C)c1ccnc(Cc2ccccc2)c1

- CC(C)c1cc[nH+]c(Cc2ccccc2)c1: N, 236.2

### CS(=O)C1C(=O)NC(=O)C1[N+](=O)[O-]

- CS(=[OH+])C1C(=O)NC(=O)C1[N+](=O)[O-]: O, 201.7
- CS(=O)C1C(=[OH+])NC(=O)C1[N+](=O)[O-]: O, 194.8
- CS(=O)C1C(=O)NC(=[OH+])C1[N+](=O)[O-]: O, 192.1

### CSCC=CCOP(=O)(O)O

- CSCC=CCOP(O)(O)=[OH+]: O, 213.1
- C[SH+]CC=CCOP(=O)(O)O: S, 197.8
- CSCC=CC[OH+]P(=O)(O)O: O, 188.7

### NCC(CC1CCC1)C(F)(F)F

- [NH3+]CC(CC1CCC1)C(F)(F)F: N, 217.1

### O=Cc1cccc(S)n1

- O=Cc1cccc(S)[nH+]1: N, 216.7
- [OH+]=Cc1cccc(S)n1: O, 200.8
- O=Cc1cccc([SH2+])n1: S, 181.2